# Bonds broken and formed, calculated (isolated molecules, 298.15 K, bond dissociation enthalpies in kcal/mol, ±0.5 kcal/mol)

C#CCCCCl + C -> C#CC(C)CCCl + [H][H]; broken C-H in C#CCCCCl 90.0, C-H in C 104.7; formed C-C in C#CC(C)CCCl 79.3, H-H in [H][H] 104.1; ΔH 194.7 - 183.4 = 11.3 kcal/mol

C#CCCCN(C)C + ClCl -> C#CCC(Cl)CN(C)C + Cl; broken C-H in C#CCCCN(C)C 99.6, Cl-Cl in ClCl 57.8; formed C-Cl in C#CCC(Cl)CN(C)C 84.5, H-Cl in Cl 103.0; ΔH 157.4 - 187.5 = -30.1 kcal/mol